**Geometry and vibrations, computed (isolated molecules, Å, at the energy minimum)**

**N#Cc1ccc(COC(=O)/C=C/C2CCC2)cc1, C15H15NO2**

33
N#Cc1ccc(COC(=O)/C=C/C2CCC2)cc1 C15H15NO2
N 5.85 3.14 -2.83
C 4.72 3.01 -2.61
C 3.32 2.86 -2.34
C 2.60 1.83 -2.95
C 1.25 1.69 -2.68
C 0.60 2.57 -1.82
C -0.86 2.42 -1.51
O -1.06 1.69 -0.29
C -1.06 0.34 -0.41
O -0.92 -0.23 -1.46
C -1.27 -0.30 0.90
C -1.33 -1.63 1.01
C -1.55 -2.37 2.27
C -2.70 -3.41 2.32
C -1.79 -4.31 3.18
C -0.58 -3.53 2.62
C 1.33 3.60 -1.22
C 2.69 3.75 -1.48
H 3.11 1.14 -3.61
H 0.69 0.88 -3.13
H -1.37 1.90 -2.32
H -1.32 3.38 -1.33
H -1.38 0.36 1.76
H -1.22 -2.21 0.10
H -1.63 -1.68 3.11
H -3.65 -3.09 2.73
H -2.86 -3.84 1.33
H -1.93 -4.12 4.24
H -1.82 -5.38 3.00
H -0.20 -3.99 1.71
H 0.25 -3.30 3.28
H 0.83 4.29 -0.55
H 3.25 4.55 -1.02

Harmonic vibrations (cm^-1): 13, 24, 34, 54, 79, 89, 104, 138, 145, 172, 218, 245, 260, 325, 348, 384, 404, 408, 421, 492, 539, 548, 584, 632, 656, 703, 718, 728, 764, 790, 802, 835, 857, 873, 877, 911, 931, 941, 952, 979, 991, 996, 1010, 1014, 1037, 1043, 1044, 1106, 1132, 1167, 1200, 1208, 1214, 1219, 1243, 1248, 1259, 1260, 1270, 1285, 1287, 1306, 1324, 1328, 1356, 1390, 1415, 1445, 1483, 1492, 1497, 1518, 1549, 1615, 1662, 1705, 1773, 2281, 3059, 3060, 3067, 3072, 3089, 3121, 3125, 3138, 3146, 3150, 3185, 3197, 3203, 3211, 3217
Zero-point energy: 702 kJ/mol
Entropy at 298.15 K (vibrations below 60 cm^-1 counted as 60): 553.3 J/(mol K)
Rotational constants (GHz): 0.877, 0.142, 0.131

**C[Si](C)(C)[C@H]1C(=O)OC[C@@H]1CF, C8H15FO2Si**

27
C[Si](C)(C)[C@H]1C(=O)OC[C@@H]1CF C8H15FO2Si
C 2.17 -0.08 1.29
Si 0.32 0.14 1.29
C -0.45 -0.68 2.76
C -0.11 1.96 1.23
C -0.35 -0.70 -0.29
C -1.84 -0.54 -0.39
O -2.68 -1.06 0.29
O -2.15 0.31 -1.39
C -0.96 0.84 -1.99
C 0.17 -0.11 -1.61
C 0.34 -1.21 -2.63
F 0.75 -0.66 -3.84
H 2.44 -1.14 1.28
H 2.61 0.36 2.18
H 2.64 0.39 0.43
H -1.54 -0.63 2.71
H -0.12 -0.21 3.69
H -0.18 -1.74 2.81
H 0.19 2.44 2.16
H 0.39 2.47 0.41
H -1.19 2.11 1.12
H -0.12 -1.76 -0.18
H -0.80 1.85 -1.61
H -1.12 0.89 -3.07
H 1.11 0.43 -1.51
H 1.10 -1.93 -2.32
H -0.60 -1.73 -2.81

Harmonic vibrations (cm^-1): 29, 59, 101, 108, 135, 146, 157, 163, 178, 186, 190, 214, 225, 248, 276, 338, 446, 540, 589, 651, 682, 683, 704, 709, 724, 746, 776, 818, 866, 868, 879, 883, 906, 964, 1038, 1054, 1061, 1101, 1137, 1168, 1193, 1235, 1256, 1281, 1292, 1295, 1301, 1307, 1380, 1406, 1431, 1456, 1459, 1460, 1469, 1472, 1477, 1516, 1535, 1826, 3026, 3028, 3032, 3047, 3054, 3068, 3079, 3109, 3109, 3110, 3111, 3113, 3114, 3127, 3139
Zero-point energy: 581 kJ/mol
Entropy at 298.15 K (vibrations below 60 cm^-1 counted as 60): 505.0 J/(mol K)
Rotational constants (GHz): 1.086, 0.597, 0.489